## Computed vibrations (isolated molecules, harmonic)

### CC(C)[C@H](O)[C@H](O)CCl, C6H13ClO2

Vibrational wavenumbers, cm⁻¹: 65, 97, 116, 153, 206, 230, 248, 262, 307, 328, 380, 401, 443, 466, 495, 506, 657, 806, 836, 872, 920, 937, 974, 993, 1073, 1087, 1103, 1153, 1172, 1204, 1211, 1258, 1284, 1287, 1349, 1352, 1372, 1403, 1407, 1421, 1429, 1452, 1484, 1497, 1500, 1514, 1523, 2982, 3031, 3031, 3036, 3045, 3102, 3105, 3107, 3116, 3142, 3176, 3800, 3803
Zero-point energy: 5.189 eV
Entropy at 298.15 K (vibrations below 60 cm^-1 counted as 60): 425.0 J/(mol K)
Rotational constants (GHz): 2.288, 0.733, 0.637

### CN(/C=C\CCl)CS, C5H10ClNS

Vibrational wavenumbers, cm⁻¹: 34, 65, 83, 144, 223, 249, 257, 314, 334, 419, 448, 514, 659, 682, 684, 775, 793, 839, 934, 967, 1008, 1048, 1098, 1151, 1184, 1220, 1282, 1286, 1310, 1324, 1430, 1455, 1465, 1483, 1506, 1514, 1532, 1696, 2701, 3015, 3077, 3098, 3121, 3142, 3146, 3154, 3183, 3198
Zero-point energy: 3.983 eV
Entropy at 298.15 K (vibrations below 60 cm^-1 counted as 60): 414.4 J/(mol K)
Rotational constants (GHz): 3.548, 0.562, 0.540

### CCc1ccc([SiH3])[nH]1, C6H11NSi

Vibrational wavenumbers, cm⁻¹: 40, 61, 102, 146, 185, 226, 337, 392, 439, 496, 607, 638, 665, 690, 722, 785, 794, 865, 934, 948, 958, 974, 984, 1024, 1056, 1076, 1095, 1173, 1252, 1271, 1298, 1361, 1401, 1417, 1462, 1492, 1495, 1506, 1514, 1619, 2232, 2240, 2269, 3033, 3040, 3092, 3117, 3126, 3239, 3254, 3666
Zero-point energy: 4.204 eV
Entropy at 298.15 K (vibrations below 60 cm^-1 counted as 60): 401.4 J/(mol K)
Rotational constants (GHz): 3.883, 0.919, 0.786

### NS(=O)(=O)[C@H]1CCC[C@@H]2CCC[C@H]21, C9H17NO2S

Vibrational wavenumbers, cm⁻¹: 60, 92, 105, 134, 167, 188, 219, 266, 282, 320, 332, 371, 417, 446, 472, 490, 549, 572, 613, 642, 685, 726, 772, 818, 863, 876, 895, 899, 917, 933, 969, 982, 1029, 1050, 1077, 1080, 1093, 1099, 1132, 1146, 1155, 1184, 1196, 1219, 1240, 1266, 1275, 1287, 1304, 1321, 1326, 1332, 1348, 1351, 1366, 1381, 1391, 1396, 1407, 1418, 1487, 1492, 1494, 1499, 1504, 1520, 1593, 2969, 3005, 3030, 3035, 3042, 3053, 3058, 3063, 3066, 3073, 3090, 3093, 3106, 3111, 3120, 3531, 3643
Zero-point energy: 7.168 eV
Entropy at 298.15 K (vibrations below 60 cm^-1 counted as 60): 456.2 J/(mol K)
Rotational constants (GHz): 1.108, 0.646, 0.486

### NS(=O)(=O)[C@H]1CCC[C@@H]2CCC[C@@H]21, C9H17NO2S

Vibrational wavenumbers, cm⁻¹: 46, 72, 101, 150, 177, 208, 238, 264, 284, 304, 352, 381, 413, 442, 465, 513, 563, 584, 608, 653, 659, 780, 809, 826, 846, 888, 896, 906, 910, 922, 954, 984, 1028, 1046, 1062, 1071, 1082, 1092, 1108, 1136, 1172, 1180, 1202, 1212, 1240, 1250, 1264, 1278, 1296, 1308, 1323, 1330, 1345, 1360, 1374, 1379, 1381, 1392, 1404, 1408, 1490, 1495, 1500, 1506, 1510, 1525, 1593, 3019, 3032, 3034, 3041, 3048, 3050, 3055, 3063, 3068, 3070, 3085, 3091, 3105, 3112, 3148, 3533, 3645
Zero-point energy: 7.175 eV
Entropy at 298.15 K (vibrations below 60 cm^-1 counted as 60): 455.8 J/(mol K)
Rotational constants (GHz): 1.149, 0.598, 0.468

### CO[C@H]1CC[C@@]2(NN)C[C@H](/C=N\c3cccc(C)c3)[C@H]2C1, C17H25N3O

Vibrational wavenumbers, cm⁻¹: 4, 27, 34, 53, 60, 71, 89, 104, 133, 142, 192, 201, 214, 240, 246, 277, 309, 314, 332, 342, 363, 383, 402, 429, 444, 462, 502, 528, 536, 549, 569, 598, 627, 696, 708, 722, 723, 756, 781, 822, 834, 853, 876, 890, 895, 912, 925, 939, 942, 950, 973, 988, 996, 1008, 1015, 1020, 1042, 1063, 1069, 1073, 1093, 1109, 1116, 1133, 1138, 1147, 1168, 1171, 1180, 1184, 1205, 1216, 1227, 1238, 1260, 1275, 1282, 1293, 1301, 1314, 1320, 1339, 1358, 1368, 1379, 1386, 1397, 1406, 1417, 1424, 1434, 1458, 1469, 1477, 1487, 1489, 1491, 1496, 1504, 1506, 1520, 1521, 1522, 1630, 1647, 1678, 1711, 2983, 2997, 3037, 3038, 3042, 3047, 3050, 3057, 3074, 3082, 3083, 3089, 3093, 3105, 3110, 3116, 3125, 3132, 3170, 3176, 3189, 3202, 3428, 3508, 3571
Zero-point energy: 10.950 eV
Entropy at 298.15 K (vibrations below 60 cm^-1 counted as 60): 615.7 J/(mol K)
Rotational constants (GHz): 0.485, 0.227, 0.196